Acidities (calculated, isolated molecules, 298.15 K, ±0.5 kcal/mol):

**CC(O)CF**

ion formed: atom, deprotonation enthalpy (kcal/mol)
CC([O-])CF: O, 370.0

**COCNC(=O)CC(N)=O**

COC[N-]C(=O)CC(N)=O: N, 344.9
COCNC(=O)[CH-]C(N)=O: C, 344.9
COCNC(=O)CC([NH-])=O: N, 348.5

**C=NOC(=O)CBr**

C=NOC(=O)[CH-]Br: C, 355.1

**NC(=O)C1CC(C=O)CO1**

NC(=O)C1C[C-](C=O)CO1: C, 351.1
[NH-]C(=O)C1CC(C=O)CO1: N, 354.5
NC(=O)[C-]1CC(C=O)CO1: C, 369.5

**N=C(Cc1cccs1)OCC=O**

N=C(Cc1cccs1)O[CH-]C=O: C, 353.8

**CC(=O)N1CCC(C(C)(C)C)CC1**

[CH2-]C(=O)N1CCC(C(C)(C)C)CC1: C, 375.1

**CCCC=CS(C)=O**

[CH2-]S(=O)C=CCCC: C, 373.4